Calculated conformers (isolated molecules, atoms numbered as in the SMILES, hydrogens last, ±0.004 eV)

C#CCCN(C=O)CC(=O)O:

| conformer | shape | ΔE (eV) |
| --- | --- | --- |
| 1 | C2-C3-C4-N5 -60°; C3-C4-N5-C6 100°; C4-N5-C6-O7 -169°; C4-N5-C8-C9 94°; N5-C8-C9-O10 -114°; hydrogen bond O11-H···O7 1.78 Å | 0.000 |
| 2 | C2-C3-C4-N5 -180°; C3-C4-N5-C6 -108°; C4-N5-C6-O7 172°; C4-N5-C8-C9 -98°; N5-C8-C9-O10 115°; hydrogen bond O11-H···O7 1.78 Å | 0.037 |
| 3 | C2-C3-C4-N5 61°; C3-C4-N5-C6 -102°; C4-N5-C6-O7 -177°; C4-N5-C8-C9 103°; N5-C8-C9-O10 -116°; hydrogen bond O11-H···O7 1.78 Å | 0.046 |
| 4 | C2-C3-C4-N5 -61°; C3-C4-N5-C6 108°; C4-N5-C6-O7 179°; C4-N5-C8-C9 -71°; N5-C8-C9-O10 -3° | 0.057 |
| 5 | C2-C3-C4-N5 75°; C3-C4-N5-C6 109°; C4-N5-C6-O7 -177°; C4-N5-C8-C9 94°; N5-C8-C9-O10 -1° | 0.060 |

C#CCCN(C=O)CC(C)=O:

| conformer | shape | ΔE (eV) |
| --- | --- | --- |
| 1 | C2-C3-C4-N5 64°; C3-C4-N5-C6 -104°; C4-N5-C6-O7 178°; C4-N5-C8-C9 -85°; N5-C8-C9-C10 -51° | 0.000 |
| 2 | C2-C3-C4-N5 -77°; C3-C4-N5-C6 -111°; C4-N5-C6-O7 177°; C4-N5-C8-C9 -94°; N5-C8-C9-C10 -177° | 0.018 |
| 3 | C2-C3-C4-N5 -179°; C3-C4-N5-C6 -102°; C4-N5-C6-O7 175°; C4-N5-C8-C9 -103°; N5-C8-C9-C10 -155° | 0.020 |